Calculated vibrations (gas phase, harmonic)

CS/C=C(/CCl)C1CC1, C7H11ClS:

Frequencies (harmonic, cm-1): 37, 64, 77, 125, 138, 161, 221, 272, 289, 317, 385, 539, 592, 705, 716, 743, 802, 826, 839, 855, 912, 947, 976, 978, 1003, 1055, 1085, 1087, 1140, 1186, 1208, 1212, 1242, 1290, 1341, 1360, 1425, 1472, 1479, 1489, 1492, 1512, 1648, 3051, 3094, 3142, 3144, 3150, 3153, 3154, 3158, 3161, 3237, 3252
Zero-point energy: 430 kJ/mol
Entropy at 298.15 K (vibrations below 60 cm^-1 counted as 60): 435.5 J/(mol K)
Rotational constants (GHz): 1.782, 0.652, 0.524

CS/C=C(\Cc1ccccc1)C1CC1, C13H16S:

Frequencies (harmonic, cm-1): 25, 34, 41, 59, 80, 132, 141, 177, 193, 218, 279, 334, 366, 410, 426, 459, 502, 513, 628, 653, 710, 736, 740, 774, 801, 812, 836, 843, 854, 859, 925, 930, 942, 975, 978, 988, 1000, 1004, 1018, 1050, 1053, 1080, 1092, 1101, 1131, 1152, 1172, 1201, 1201, 1220, 1227, 1244, 1295, 1323, 1343, 1358, 1367, 1418, 1471, 1477, 1485, 1489, 1491, 1513, 1533, 1632, 1652, 1668, 3031, 3048, 3083, 3133, 3138, 3145, 3151, 3152, 3161, 3167, 3169, 3184, 3193, 3206, 3232, 3244
Zero-point energy: 666 kJ/mol
Entropy at 298.15 K (vibrations below 60 cm^-1 counted as 60): 504.9 J/(mol K)
Rotational constants (GHz): 0.873, 0.408, 0.318

CS/C=C(/SC)C1CC1, C7H12S2:

Frequencies (harmonic, cm-1): 23, 44, 100, 128, 137, 152, 167, 203, 227, 276, 305, 348, 496, 587, 664, 724, 740, 792, 821, 824, 842, 894, 936, 974, 977, 989, 1002, 1017, 1056, 1090, 1136, 1166, 1210, 1229, 1293, 1351, 1359, 1393, 1463, 1472, 1478, 1492, 1494, 1504, 1614, 3048, 3051, 3142, 3143, 3144, 3146, 3146, 3151, 3152, 3174, 3234, 3246
Zero-point energy: 454 kJ/mol
Entropy at 298.15 K (vibrations below 60 cm^-1 counted as 60): 448.3 J/(mol K)
Rotational constants (GHz): 1.664, 0.728, 0.560

CS/C=C(\SC)C1CC1, C7H12S2:

Frequencies (harmonic, cm-1): 40, 50, 76, 114, 134, 163, 181, 190, 243, 263, 320, 394, 453, 558, 658, 738, 740, 787, 805, 835, 846, 895, 942, 972, 975, 990, 997, 1051, 1060, 1084, 1136, 1151, 1204, 1228, 1269, 1354, 1358, 1398, 1468, 1474, 1480, 1489, 1492, 1511, 1627, 3048, 3053, 3138, 3141, 3147, 3148, 3149, 3152, 3154, 3168, 3231, 3245
Zero-point energy: 454 kJ/mol
Entropy at 298.15 K (vibrations below 60 cm^-1 counted as 60): 450.4 J/(mol K)
Rotational constants (GHz): 1.547, 0.795, 0.561

CS/C=C(\c1ccc(C#N)cc1)C1CC1, C13H13NS:

Frequencies (harmonic, cm-1): 28, 46, 52, 69, 103, 126, 134, 160, 179, 224, 235, 272, 319, 341, 409, 422, 476, 503, 543, 554, 619, 646, 661, 739, 748, 789, 796, 824, 845, 848, 853, 862, 900, 967, 976, 978, 990, 995, 1032, 1042, 1055, 1083, 1128, 1139, 1146, 1199, 1204, 1215, 1229, 1245, 1305, 1338, 1347, 1361, 1409, 1436, 1472, 1479, 1491, 1514, 1546, 1594, 1632, 1656, 2278, 3052, 3135, 3144, 3145, 3150, 3154, 3160, 3197, 3199, 3211, 3214, 3231, 3244
Zero-point energy: 586 kJ/mol
Entropy at 298.15 K (vibrations below 60 cm^-1 counted as 60): 516.0 J/(mol K)
Rotational constants (GHz): 0.782, 0.318, 0.237

CS/C=C(/c1ccco1)C1CC1, C10H12OS:

Frequencies (harmonic, cm-1): 42, 55, 81, 102, 108, 143, 164, 239, 261, 283, 303, 362, 437, 577, 604, 682, 711, 740, 742, 791, 810, 814, 838, 850, 876, 890, 899, 936, 957, 978, 1000, 1024, 1042, 1060, 1086, 1108, 1126, 1133, 1188, 1204, 1225, 1250, 1268, 1328, 1360, 1406, 1439, 1474, 1479, 1492, 1514, 1533, 1599, 1646, 3050, 3141, 3142, 3145, 3152, 3153, 3180, 3232, 3247, 3260, 3275, 3291
Zero-point energy: 512 kJ/mol
Entropy at 298.15 K (vibrations below 60 cm^-1 counted as 60): 463.4 J/(mol K)
Rotational constants (GHz): 1.239, 0.554, 0.393